Conformers (calculated, isolated molecules, atoms numbered as in the SMILES, hydrogens last, ±0.4 kJ/mol):

OCC[C@H]1N[C@H]1c1ccco1:

conformer: shape | relative energy (kJ/mol)
- 1: H12-O1-C2-C3 40°; O1-C2-C3-C4 -71°; C2-C3-C4-N5 60°; N5-C6-C7-C8 -2°; hydrogen bond O1-H···N5 2.03 Å | 0.00
- 2: H12-O1-C2-C3 -67°; O1-C2-C3-C4 -61°; C2-C3-C4-N5 -156°; N5-C6-C7-C8 -9° | 8.20
- 3: H12-O1-C2-C3 -65°; O1-C2-C3-C4 -179°; C2-C3-C4-N5 -153°; N5-C6-C7-C8 -6° | 9.08
- 4: H12-O1-C2-C3 62°; O1-C2-C3-C4 -62°; C2-C3-C4-N5 78°; N5-C6-C7-C8 -161° | 9.61
- 5: H12-O1-C2-C3 63°; O1-C2-C3-C4 180°; C2-C3-C4-N5 78°; N5-C6-C7-C8 -9° | 9.97

S[C@H]1N[C@@H]1[C@@H]1CO1:

- 1: H8-S1-C2-N3 -158°; N3-C4-C5-C6 45° | 0.00
- 2: H8-S1-C2-N3 -25°; N3-C4-C5-C6 43° | 0.52
- 3: H8-S1-C2-N3 81°; N3-C4-C5-C6 -46° | 4.26
- 4: H8-S1-C2-N3 -136°; N3-C4-C5-C6 -57° | 9.59
- 5: H8-S1-C2-N3 -158°; N3-C4-C5-C6 -68° | 14.20

S[C@H]1N[C@H]1Cl:

conformer: shape; relative energy (kJ/mol)
- 1: H6-S1-C2-N3 92°; 0.00
- 2: H6-S1-C2-N3 -74°; 1.30
- 3: H6-S1-C2-N3 -45°; 2.82

S[C@H]1N[C@@H]1c1ccco1:

conformer: shape | relative energy (kJ/mol)
- 1: H10-S1-C2-N3 79°; N3-C4-C5-C6 2° | 0.00
- 2: H10-S1-C2-N3 -158°; N3-C4-C5-C6 145° | 2.80
- 3: H10-S1-C2-N3 -24°; N3-C4-C5-C6 143° | 3.69
- 4: H10-S1-C2-N3 -139°; N3-C4-C5-C6 2° | 5.21
- 5: H10-S1-C2-N3 -28°; N3-C4-C5-C6 -64° | 11.11